Computed torsional energies (gas phase, the rest relaxed at each angle, atoms numbered as in the SMILES, hydrogens last, machine-learned potential, ±0.1 kcal/mol)

CC(=O)C[C@@H]1C(=O)OC[C@@H]1F:

C1-C2-C4-C5 angle (degrees): relative energy (kcal/mol)
0: 6.1
30: 5.2
60: 4.8
90: 4.1
120: 3.2
150: 1.2
180: 0.0
210: 0.7
240: 2.3
270: 4.0
300: 5.1
330: 5.5

C(=C/c1ccco1)/c1ccccc1:

C1-C2-C3-C4 angle (degrees): relative energy (kcal/mol)
0: 0.2
30: 0.3
60: 1.7
90: 2.8
120: 1.9
150: 0.8
180: 0.5
210: 0.8
240: 1.9
270: 2.8
300: 1.7
330: 0.3

Cc1ccc([C@@H]2CSCS2)cc1:

C4-C5-C6-C7 angle (degrees): relative energy (kcal/mol)
0: 1.2
30: 1.0
60: 0.0
90: 0.7
120: 1.9
150: 1.8
180: 1.2
210: 0.9
240: 0.0
270: 0.6
300: 1.9
330: 1.7

FC[C@@H]1CCCO1:

F1-C2-C3-C4 angle (degrees): relative energy (kcal/mol)
0: 3.9
30: 1.2
60: 0.0
90: 4.1
120: 8.1
150: 4.5
180: 1.0
210: 2.0
240: 3.3
270: 1.4
300: 0.3
330: 2.5

CS[C@@H]1CC1=O:

C1-S2-C3-C4 angle (degrees): relative energy (kcal/mol)
0: 4.2
30: 2.8
60: 1.9
90: 1.7
120: 0.4
150: 0.3
180: 2.3
210: 4.4
240: 3.3
270: 0.9
300: 0.7
330: 3.3

NC(=S)CCl:

N1-C2-C4-Cl5 angle (degrees): relative energy (kcal/mol)
0: 0.0
30: 0.3
60: 1.8
90: 3.8
120: 5.2
150: 5.7
180: 5.8
210: 5.7
240: 5.2
270: 3.8
300: 1.8
330: 0.3